Calculated forces (eV/Å, ±0.009) and positions (Å), distorted molecules. Atoms in the order of the SMILES, hydrogens last

CP(C)[C@@H]1C[C@@H]1/C=C\C(C)(C)C

Energy above the relaxed shape: 1.006 eV

33
forces, positions
C -0.010 -0.036 -0.005 -0.053 2.881 -0.285
P 0.012 0.011 0.000 -1.747 2.224 -0.557
C -0.022 0.019 -0.001 -2.254 3.281 -1.971
C -0.005 0.024 0.021 -1.318 0.721 -1.486
C -0.007 -0.029 -0.018 -2.265 -0.449 -1.489
C 0.096 -0.045 -0.059 -0.967 -0.562 -0.740
C -0.121 0.037 0.462 -0.983 -0.589 0.737
C -0.838 0.242 3.719 -0.021 -1.017 1.564
C -0.004 -0.010 0.337 1.351 -1.574 1.228
C 0.069 -0.014 -0.020 2.110 -1.791 2.539
C -0.019 -0.048 0.020 1.234 -2.923 0.513
C -0.046 0.070 -0.015 2.154 -0.588 0.373
H 0.000 0.017 0.010 -0.112 3.886 0.129
H 0.004 0.000 -0.002 0.523 2.912 -1.212
H 0.001 0.012 -0.002 0.460 2.242 0.432
H 0.004 -0.007 -0.007 -1.498 3.298 -2.758
H 0.009 -0.001 0.005 -3.190 2.908 -2.386
H 0.004 -0.016 0.004 -2.423 4.300 -1.623
H 0.010 -0.003 -0.003 -0.753 0.879 -2.399
H -0.012 0.005 0.009 -3.162 -0.356 -0.893
H 0.006 0.007 0.019 -2.376 -1.013 -2.404
H -0.012 0.007 0.002 -0.205 -1.152 -1.225
H 0.014 -0.008 -0.026 -1.890 -0.204 1.190
H 0.922 -0.245 -4.446 -0.314 -0.939 2.942
H -0.019 0.003 -0.003 2.216 -0.853 3.084
H 0.029 -0.015 -0.017 3.107 -2.185 2.342
H -0.024 0.001 0.002 1.584 -2.500 3.178
H -0.026 0.028 0.011 2.229 -3.330 0.316
H 0.001 0.014 -0.006 0.691 -3.637 1.131
H -0.006 0.003 -0.013 0.710 -2.838 -0.437
H -0.002 -0.004 0.005 2.279 0.359 0.899
H 0.011 -0.007 0.008 1.667 -0.377 -0.578
H -0.015 -0.016 0.011 3.145 -0.995 0.165

CC(=O)[C@@H]1C[C@@H]1O

Energy above the relaxed shape: 1.210 eV

15
forces, positions
C 0.040 0.075 0.034 -1.391 1.768 0.056
C -0.536 0.052 -0.483 -0.150 0.930 -0.070
O 0.042 0.061 0.030 0.890 1.393 -0.514
C -1.379 1.952 -0.989 -0.251 -0.484 0.331
C -1.550 -6.531 7.346 1.039 -1.009 0.709
C 0.061 -0.053 -3.013 0.568 -1.484 -0.501
O -0.264 -0.033 -0.910 1.261 -1.071 -1.620
H -0.001 -0.017 -0.007 -2.191 1.325 -0.538
H -0.015 0.011 0.007 -1.725 1.782 1.093
H -0.017 0.002 0.013 -1.191 2.779 -0.286
H 0.213 -0.052 0.338 -1.203 -0.815 0.716
H 0.600 2.432 -2.586 0.883 -1.878 1.656
H 2.588 2.151 -0.033 1.870 -0.500 0.949
H 0.216 -0.070 0.272 0.091 -2.437 -0.668
H -0.001 0.018 -0.018 1.528 -0.153 -1.470